Isomers, calculated (isolated molecules, 298.15 K, from a machine-learned potential, ±0.2 kcal/mol):

C5H8O3:

isomer: enthalpy above the lowest of these (kcal/mol)
- O=C[C@H](CO)[C@H]1CO1: 0.0
- O=C[C@H](CO)[C@@H]1CO1: 0.3

C8H10N2OS:

- CC(=O)N[N@]1C[C@@H]1c1cccs1: 0.0
- CC(=O)N[N@]1C[C@H]1c1cccs1: 0.0